Tautomeric equilibria, computed (gas phase, 298.15 K, machine-learned potential, ±0.5 kcal/mol)

{"tautomer_a": "CC(=O)Oc1nc(=S)cc[nH]1", "tautomer_b": "CC(=O)Oc1nccc(S)n1", "delta_h_a_to_b_kcal_per_mol": -9.6, "delta_g_a_to_b_kcal_per_mol": -10.0, "b_at_equilibrium": ">99"}
{"tautomer_a": "C=C(O)Oc1nccc(=S)[nH]1", "tautomer_b": "CC(=O)Oc1nccc(S)n1", "delta_h_a_to_b_kcal_per_mol": -21.8, "delta_g_a_to_b_kcal_per_mol": -23.2, "b_at_equilibrium": ">99"}
{"tautomer_a": "CC(=O)Oc1nccc(=S)[nH]1", "tautomer_b": "CC(=O)Oc1nccc(S)n1", "delta_h_a_to_b_kcal_per_mol": -1.7, "delta_g_a_to_b_kcal_per_mol": -2.3, "b_at_equilibrium": 98}
{"tautomer_a": "C=C(O)Oc1nc(=S)cc[nH]1", "tautomer_b": "CC(=O)Oc1nccc(S)n1", "delta_h_a_to_b_kcal_per_mol": -29.1, "delta_g_a_to_b_kcal_per_mol": -30.1, "b_at_equilibrium": ">99"}